## Effects of one substituent (computed, isolated molecules, 298.15 K, from a machine-learned potential, ±0.02 eV)

### Deprotonation enthalpy

| substituent | molecule | product | deprotonation enthalpy (eV) |
| --- | --- | --- | --- |
| methoxymethyl | COCCC(=O)Cc1cccs1 | COCCC(=O)[CH-]c1cccs1 | 15.005 |
| H | CC(=O)Cc1cccs1 | CC(=O)[CH-]c1cccs1 | 15.238 |
| trimethylsilyl | C[Si](C)(C)CC(=O)Cc1cccs1 | C[Si](C)(C)CC(=O)[CH-]c1cccs1 | 15.171 |
| carboxy | O=C(O)CC(=O)Cc1cccs1 | O=C(O)CC(=O)[CH-]c1cccs1 | 14.293 |
| vinyl | C=CCC(=O)Cc1cccs1 | C=CCC(=O)[CH-]c1cccs1 | 14.962 |
| bromo | O=C(CBr)Cc1cccs1 | O=C([CH-]c1cccs1)CBr | 14.749 |
| 4-aminophenyl | Nc1ccc(CC(=O)Cc2cccs2)cc1 | Nc1ccc(CC(=O)[CH-]c2cccs2)cc1 | 15.038 |

| substituent | molecule | product | deprotonation enthalpy (eV) |
| --- | --- | --- | --- |
| H | CS(N)(=O)=O | [CH2-]S(N)(=O)=O | 16.004 |
| methylsulfinyl | CS(=O)CS(N)(=O)=O | CS(=O)[CH-]S(N)(=O)=O | 14.867 |
| bromo | NS(=O)(=O)CBr | NS(=O)(=O)[CH-]Br | 15.435 |
| difluoromethyl | NS(=O)(=O)CC(F)F | NS(=O)(=O)[CH-]C(F)F | 15.199 |
| methoxymethyl | COCCS(N)(=O)=O | COC[CH-]S(N)(=O)=O | 15.730 |
| hydroxymethyl | NS(=O)(=O)CCO | NS(=O)(=O)[CH-]CO | 15.679 |
| oxiranyl | NS(=O)(=O)CC1CO1 | NS(=O)(=O)[CH-]C1CO1 | 15.643 |
| acetoxy | CC(=O)OCS(N)(=O)=O | CC(=O)O[CH-]S(N)(=O)=O | 15.758 |

### Loss of hydrogen from the alcohol

| substituent | molecule | product | reaction enthalpy (eV) |
| --- | --- | --- | --- |
| methylthio | CSCC(O)CS(C)(=O)=O | CSCC(=O)CS(C)(=O)=O + [H][H] | 0.739 |
| benzyl | CS(=O)(=O)CC(O)CCc1ccccc1 | CS(=O)(=O)CC(=O)CCc1ccccc1 + [H][H] | 0.675 |
| hydroperoxy | CS(=O)(=O)CC(O)COO | CS(=O)(=O)CC(=O)COO + [H][H] | 0.747 |
| acetoxy | CC(=O)OCC(O)CS(C)(=O)=O | CC(=O)OCC(=O)CS(C)(=O)=O + [H][H] | 0.772 |
| aminomethyl | CS(=O)(=O)CC(O)CCN | CS(=O)(=O)CC(=O)CCN + [H][H] | 0.773 |
| chloro | CS(=O)(=O)CC(O)CCl | CS(=O)(=O)CC(=O)CCl + [H][H] | 0.876 |
| cyclopropyl | CS(=O)(=O)CC(O)CC1CC1 | CS(=O)(=O)CC(=O)CC1CC1 + [H][H] | 0.717 |
| methoxycarbonyl | COC(=O)CC(O)CS(C)(=O)=O | COC(=O)CC(=O)CS(C)(=O)=O + [H][H] | 0.842 |